Computed reaction enthalpies from bond strengths (isolated molecules, 298.15 K, bond dissociation enthalpies in kJ/mol, ±1.9 kJ/mol)

CC=NCSC + BrBr (bromine) → Br (hydrogen bromide) + CSCN=CCBr; broken H-C in CC=NCSC 380, Br-Br in BrBr (bromine) 192; formed H-Br in Br (hydrogen bromide) 365, C-Br in CSCN=CCBr 244; ΔH 572 - 609 = -37 kJ/mol

CC=NC[N+](=O)[O-] + Cl (hydrogen chloride) → CC=NCCl + O=[NH+][O-]; broken C-N in CC=NC[N+](=O)[O-] 201, Cl-H in Cl (hydrogen chloride) 431; formed C-Cl in CC=NCCl 301, N-H in O=[NH+][O-] 294; ΔH 632 - 595 = 37 kJ/mol